Calculated isomers (isolated molecules, 298.15 K)

**C15H11N3O4 (±0.04 eV)**

isomer,relative enthalpy (eV)
C=Cc1coc2cc(OC(=O)[C@H]3Cc4nnoc4C3)cnc12,0.406
C#Cc1c(C=O)cc(NO)c(O)c1C(=O)Nc1ccccn1,0.000

**C7H12Cl2 (±0.018 eV)**

isomer,relative enthalpy (eV)
ClC[C@H](Cl)CCC1CC1,1.232
C=CC[C@H](Cl)CCCCl,0.915
ClC[C@@H]1CC[C@@H](Cl)CC1,0.000

**C9H14O3 (±0.02 eV)**

isomer,relative enthalpy (eV)
COC/C(=C/C(=O)OC)C1CC1,2.515
COC/C=C/[C@H]1C[C@H]1C(=O)OC,2.450
COC(=O)[C@H]1C[C@H]1/C=C/CCO,1.874
CC(=O)O/C=C\[C@H]1C[C@@H]1CCO,1.855
O=C(O)C/C(=C\CCO)C1CC1,1.544
COC(=O)[C@H]1CC[C@H]1CC(C)=O,1.118
O=C(O)[C@@H]1CC[C@@H]([C@H]2CO2)CC1,0.985
CC(=O)C[C@H]1CC[C@@H]1OC(C)=O,0.921
CC(=O)C[C@H]1CC[C@@H]1CC(=O)O,0.607
COC(=O)[C@@H]1CC[C@@H](C=O)CC1,0.479
CC(=O)O[C@@H]1CC[C@@H](C=O)CC1,0.253
O=C[C@@H]1CC[C@@H](CC(=O)O)CC1,0.000

**C10H16F2N2O5 (±0.013 eV)**

isomer,relative enthalpy (eV)
COC(F)(F)[C@H]1C[C@@H](C(=O)O)[C@@H](NO)CN1C(C)=O,0.170
COC(F)(F)[C@H]1C[C@H](C(=O)O)[C@@H](NO)CN1C(C)=O,0.096
COC(F)(F)[C@H]1C[C@@H](C(=O)O)[C@H](NO)CN1C(C)=O,0.046
COC(F)(F)[C@H]1C[C@H](C(=O)O)[C@H](NO)CN1C(C)=O,0.000

**C10H14O3 (±0.01 eV)**

isomer,relative enthalpy (eV)
C=C[C@H](C[C@@H](C=C)[C@H]1CO1)C(=O)O,0.034
C=C[C@@H](C[C@@H](C=C)C(=O)O)[C@@H]1CO1,0.013
C=C[C@@H](C[C@@H](C=C)C(=O)O)[C@H]1CO1,0.005
C=C[C@H](C[C@@H](C=C)[C@@H]1CO1)C(=O)O,0.000

**C6H7F3O2 (±0.02 eV)**

isomer,relative enthalpy (eV)
CO[C@H]1C=C(OC(F)(F)F)C1,1.949
C=CC[C@H]1O[C@@H]1OC(F)(F)F,1.683
C#CCC(O)(O)CC(F)(F)F,1.319
O=C(CF)CCC(=O)C(F)F,0.807
O=C(/C=C(\O)C(F)F)CCF,0.687
O=C(/C=C/CO)CC(F)(F)F,0.685
CC(=O)O/C(C)=C\C(F)(F)F,0.080
CC(=O)O/C=C\CC(F)(F)F,0.000